# Calculated proton affinities (gas phase, 298.15 K, machine-learned potential, ±0.02 eV)

## Nc1cscc1C(=O)O

| ion formed | atom | proton affinity (eV) |
| --- | --- | --- |
| [NH3+]c1cscc1C(=O)O | N | 9.309 |
| Nc1cscc1C(O)=[OH+] | O | 8.911 |

## COCC1C=CCOO1

| ion formed | atom | proton affinity (eV) |
| --- | --- | --- |
| C[OH+]CC1C=CCOO1 | O | 8.913 |